Acidities, calculated (gas phase, 298.15 K, machine-learned potential, ±0.6 kcal/mol):

**C=CCOC(=O)Cc1ccc(F)cc1**

ion formed,atom,deprotonation enthalpy (kcal/mol)
C=CCOC(=O)[CH-]c1ccc(F)cc1,C,349.0

**C#CCC(C)(C)SC**

ion formed,atom,deprotonation enthalpy (kcal/mol)
[C-]#CCC(C)(C)SC,C,375.5

**CN(C)CC(=O)N(C)Cc1ccccc1**

ion formed,atom,deprotonation enthalpy (kcal/mol)
CN(C)[CH-]C(=O)N(C)Cc1ccccc1,C,370.5

**CN(C)C(N)NC(=O)c1ccccc1**

ion formed,atom,deprotonation enthalpy (kcal/mol)
CN(C)C(N)[N-]C(=O)c1ccccc1,N,348.2
CN(C)C([NH-])NC(=O)c1ccccc1,N,377.1